## Bond lengths and angles (computed, isolated molecules, atoms numbered as in the SMILES, hydrogens last)

### OCCc1ccsc1F

bond	length (Å)
O1-C2	1.417
C2-C3	1.525
C3-C4	1.498
C4:C5	1.432
C5:C6	1.363
C6:S7	1.719
S7:C8	1.718
C8-F9	1.333
C8:C4	1.360

angle	value (degrees)
O1-C2-C3	112.5
C2-C3-C4	111.8
C3-C4-C5	125.7
C3-C4-C8	124.8
C5-C4-C8	109.4
C4-C5-C6	113.7
C5-C6-S7	112.1
C6-S7-C8	90.1
S7-C8-F9	119.5
S7-C8-C4	114.8
F9-C8-C4	125.8

### OCCc1cnc([C@@H](O)c2nncc(CO)n2)[nH]1

bond	length (Å)
O1-C2	1.425
C2-C3	1.520
C3-C4	1.488
C4:C5	1.371
C5:N6	1.378
N6:C7	1.313
C7-C8	1.488
C8-O9	1.424
C8-C10	1.515
C10:N11	1.324
N11:N12	1.341
N12:C13	1.321
C13:C14	1.403
C14-C15	1.505
C15-O16	1.403
C14:N17	1.314
C7:N18	1.354
N18:C4	1.373
N17:C10	1.344

angle	value (degrees)
O1-C2-C3	107.9
C2-C3-C4	112.6
C3-C4-C5	132.9
C3-C4-N18	122.3
C5-C4-N18	104.8
C4-C5-N6	110.8
C5-N6-C7	104.8
N6-C7-C8	125.1
N6-C7-N18	112.0
C8-C7-N18	122.6
C7-C8-O9	108.0
C7-C8-C10	111.1
O9-C8-C10	108.6
C8-C10-N11	116.7

### OCCc1cnc(CCc2ccccn2)cn1

bond	length (Å)
O1-C2	1.411
C2-C3	1.525
C3-C4	1.502
C4:C5	1.395
C5:N6	1.331
N6:C7	1.337
C7-C8	1.498
C8-C9	1.534
C9-C10	1.504
C10:C11	1.393
C11:C12	1.388
C12:C13	1.387
C13:C14	1.390
C14:N15	1.334
C7:C16	1.394
C16:N17	1.332
N17:C4	1.339
N15:C10	1.340

angle	value (degrees)
O1-C2-C3	112.5
C2-C3-C4	112.7
C3-C4-C5	122.0
C3-C4-N17	118.1
C5-C4-N17	119.9
C4-C5-N6	123.0
C5-N6-C7	116.8
N6-C7-C8	117.8
N6-C7-C16	120.4
C8-C7-C16	121.7
C7-C8-C9	110.8
C8-C9-C10	111.2
C9-C10-C11	121.5
C9-C10-N15	116.2

### OCCc1cnc(F)c2scnc12

bond	length (Å)
O1-C2	1.410
C2-C3	1.533
C3-C4	1.504
C4:C5	1.383
C5:N6	1.354
N6:C7	1.294
C7-F8	1.332
C7:C9	1.394
C9:S10	1.720
S10:C11	1.727
C11:N12	1.297
N12:C13	1.383
C13:C4	1.409
C13:C9	1.399

angle	value (degrees)
O1-C2-C3	113.7
C2-C3-C4	115.7
C3-C4-C5	120.8
C3-C4-C13	124.0
C5-C4-C13	115.2
C4-C5-N6	125.6
C5-N6-C7	117.7
N6-C7-F8	118.1
N6-C7-C9	123.5
F8-C7-C9	118.5
C7-C9-S10	131.0
C7-C9-C13	118.4
S10-C9-C13	110.6
C9-S10-C11	88.1

### OCCc1cnc2cc(NO)ccc2n1

bond	length (Å)
O1-C2	1.412
C2-C3	1.522
C3-C4	1.504
C4:C5	1.423
C5:N6	1.309
N6:C7	1.363
C7:C8	1.413
C8:C9	1.371
C9-N10	1.408
N10-O11	1.417
C9:C12	1.420
C12:C13	1.366
C13:C14	1.415
C14:N15	1.360
N15:C4	1.316
C14:C7	1.412

angle	value (degrees)
O1-C2-C3	112.5
C2-C3-C4	113.4
C3-C4-C5	120.4
C3-C4-N15	119.1
C5-C4-N15	120.5
C4-C5-N6	123.7
C5-N6-C7	116.3
N6-C7-C8	119.0
N6-C7-C14	120.6
C8-C7-C14	120.4
C7-C8-C9	119.3
C8-C9-N10	123.0
C8-C9-C12	120.6
N10-C9-C12	116.3

### OCCc1cnc2ccccc2c1

bond	length (Å)
O1-C2	1.415
C2-C3	1.526
C3-C4	1.502
C4:C5	1.420
C5:N6	1.313
N6:C7	1.363
C7:C8	1.416
C8:C9	1.370
C9:C10	1.414
C10:C11	1.370
C11:C12	1.417
C12:C13	1.412
C13:C4	1.372
C12:C7	1.417

angle	value (degrees)
O1-C2-C3	112.6
C2-C3-C4	111.9
C3-C4-C5	120.2
C3-C4-C13	122.4
C5-C4-C13	117.3
C4-C5-N6	125.1
C5-N6-C7	117.5
N6-C7-C8	118.3
N6-C7-C12	122.4
C8-C7-C12	119.3
C7-C8-C9	120.2
C8-C9-C10	120.5
C9-C10-C11	120.3
C10-C11-C12	120.3